# Calculated geometry (isolated molecules, Å, at the energy minimum)

## COC(CBr)(OC)c1ccccc1, C10H13BrO2

Rotational constants (GHz): 0.739, 0.505, 0.372

26
C10H13BrO2
C -0.1461 -1.9090 1.5043
C 1.6941 -0.4529 -1.2578
C -0.0614 0.6684 0.1525
H -2.5150 2.9890 -0.1054
H 0.1651 -3.1036 -1.2359
H 2.0878 -1.4092 -1.5848
H -1.1654 4.0526 1.6732
C 0.4201 -0.6463 -0.4324
C -1.6130 2.5102 0.2489
C 0.6993 1.2726 1.1533
H -1.2920 -2.7828 -2.2007
Br 1.3817 0.6145 -2.8373
O -0.6393 -1.1867 -1.1651
C -0.8548 3.1091 1.2471
O 0.8616 -1.5362 0.5730
H -0.9806 -2.3981 1.0025
H 1.5911 0.7782 1.5159
H 2.4375 0.0674 -0.6653
C 0.3058 2.4874 1.6986
C -0.3388 -2.3782 -1.8752
H 0.8998 2.9461 2.4765
H 0.3245 -2.6020 2.1947
H 0.2752 -2.1685 -2.7525
C -1.2178 1.2937 -0.3008
H -1.8014 0.8264 -1.0785
H -0.5181 -1.0420 2.0510

## COC(CC#N)(CNC(C)=O)OC, C8H14N2O3

Rotational constants (GHz): 1.078, 0.620, 0.466

27
C8H14N2O3
O 0.1126 -1.2415 -0.5654
H -2.8760 -2.7923 0.9843
H -2.5784 0.5153 -1.1201
C -0.9190 -0.4214 -0.1185
H 3.9237 1.8486 0.4822
H 1.6334 -2.4540 -0.0558
N 0.7006 1.4552 0.2643
C -1.6418 0.0340 -1.3991
H 2.8117 2.4227 -0.7847
H 0.6482 1.9416 -0.6130
H -3.2557 -1.9587 -0.5299
N -0.2433 1.7412 -2.8012
H -1.8624 -0.8394 -2.0097
C 0.8821 -1.8671 0.4622
O -1.8257 -1.0959 0.7182
O 2.0614 0.8797 1.9851
C -0.4544 0.7545 0.7594
H -1.3008 1.4324 0.8800
C 1.8848 1.4723 0.9332
C 2.9603 2.3087 0.2873
H 1.3676 -1.1381 1.1086
H 2.9551 3.2962 0.7468
H 0.2565 -2.5251 1.0655
H -1.7309 -2.8645 -0.3721
H -0.1986 0.3658 1.7416
C -0.8597 0.9678 -2.2024
C -2.4515 -2.2380 0.1533

## COC(CC#N)(OC)S(C)(=O)=O, C6H11NO4S

Rotational constants (GHz): 1.016, 0.893, 0.640

23
C6H11NO4S
H 0.5935 -2.9773 0.0267
H 2.7829 2.1409 -0.3434
C -0.3118 0.1722 -2.4565
C -1.1731 0.3012 -1.2867
H 1.9776 1.1121 -1.5638
O 0.9659 1.5944 1.7611
H -1.9579 -0.4522 -1.3336
N 0.3837 0.0455 -3.3709
C 2.1797 1.2496 -0.5060
O -1.4279 0.0711 0.9811
H -0.1607 -0.8487 2.3642
O 0.4475 -0.9674 0.0649
H 2.6491 0.3752 -0.0699
H -0.9888 0.6092 2.9354
O 0.0304 2.7069 -0.2538
C -1.0889 -0.2855 2.3313
H -1.0409 -2.3846 0.3999
H -1.6374 1.2843 -1.2766
C -0.1551 -2.2312 -0.2153
H -1.9116 -0.8983 2.6888
H -0.4140 -2.3121 -1.2710
S 0.6780 1.5825 0.3575
C -0.4202 0.1121 0.0367

## COC(CC(=O)O)(Cc1ccncc1)OC, C11H15NO4

Rotational constants (GHz): 0.808, 0.407, 0.303

31
C11H15NO4
O 0.0633 1.7647 0.1120
H -0.6842 -2.9606 0.1943
H 1.1899 2.4542 1.7199
C -2.8071 -2.6393 0.1389
C 1.3967 -1.0579 -1.8182
C 0.5509 0.1284 -1.4455
C 2.8246 1.6381 -0.3755
H 3.7804 1.7420 0.1288
C -2.2993 -0.0963 0.9130
C 0.7394 0.5305 0.0218
H 2.3080 2.5977 -0.3792
H -0.4580 1.9428 2.1268
H -2.1631 0.9326 1.2099
C -3.5808 -0.5728 0.6680
H -3.0345 -3.6517 -0.1693
C 0.2075 -0.5176 1.0044
H 2.8138 -1.5630 -2.9200
H 0.3120 -0.1042 2.0077
H -0.4947 -0.1355 -1.5961
C -1.2102 -0.9529 0.7560
H -0.2021 3.4329 1.2027
H 0.8683 -1.3784 0.9417
O 1.2843 -2.1696 -1.3715
C 0.1600 2.4222 1.3658
C -1.4884 -2.2568 0.3543
O 2.0991 0.6625 0.3628
O 2.3280 -0.7467 -2.7434
H 0.7874 0.9778 -2.0793
H -4.4342 0.0831 0.7850
H 2.9967 1.3170 -1.4027
N -3.8535 -1.8235 0.2868